Reaction enthalpies from bond strengths, computed (gas phase, 298.15 K, bond dissociation enthalpies in kcal/mol, from a machine-learned potential, ±0.5 kcal/mol):

O=CCSCS + chlorine (ClCl) -> O=CCl + SCSCCl; broken C-C in O=CCSCS 77.2, Cl-Cl in chlorine (ClCl) 57.8; formed C-Cl in O=CCl 82.9, C-Cl in SCSCCl 77.2; ΔH 135.0 - 160.1 = -25.1 kcal/mol

O=[N+]([O-])CSCC1CC1 + water (O) -> OCSCC1CC1 + O=[NH+][O-]; broken C-N in O=[N+]([O-])CSCC1CC1 53.4, O-H in water (O) 118.6; formed C-O in OCSCC1CC1 88.9, N-H in O=[NH+][O-] 70.4; ΔH 172.0 - 159.3 = 12.7 kcal/mol